**Weakest bonds (computed, gas phase, 298.15 K, from a machine-learned potential, ±2 kJ/mol)**

| molecule | weakest bond | bond dissociation enthalpy (kJ/mol) |
| --- | --- | --- |
| CS(=O)(=O)CCCC(=O)OO | O-O | 191.6 |
| CC(=O)OOC(=O)C[SiH3] | O-O | 148.0 |
| OOCCCCC(F)(F)F | O-O | 183.8 |
| CC(Oc1ccccc1)O[N+](=O)[O-] | N-O | 158.2 |